**Geometry, computed (isolated molecules, Å, at the energy minimum)**

30
C9H19NS
H -0.17 -3.92 -0.39
H -2.22 0.49 2.13
C -0.51 -0.48 -0.73
C 1.49 -1.97 -1.16
C -0.35 1.38 1.52
H -2.27 0.66 -0.33
H -0.85 2.27 1.12
N 0.34 0.71 -0.71
C -0.71 -3.00 -0.57
H 1.13 0.60 -1.33
H 0.01 1.62 2.52
H 2.22 -1.19 -0.94
C 0.20 -1.79 -0.35
C -1.33 0.22 1.55
H 1.27 -1.94 -2.23
C 1.02 3.73 -0.17
H 1.95 -2.93 -0.94
H 0.41 3.36 -0.98
H -1.57 -2.98 0.10
C 0.83 1.06 0.61
C -1.73 -0.18 0.13
H 0.40 4.18 0.61
H 1.43 0.26 1.08
H -1.08 -3.02 -1.60
H 0.47 -1.76 0.71
H -0.84 -0.60 -1.77
S 2.04 2.40 0.49
H 1.71 4.49 -0.55
H -0.88 -0.63 2.06
H -2.42 -1.03 0.15
SMILES: CS[C@H]1CCC[C@H](C(C)C)N1

30
C9H19NS
H -1.08 0.59 -1.19
H 0.79 -2.47 0.52
H -0.24 3.82 0.49
H 0.64 -0.97 -2.12
C -0.65 0.44 -0.18
C -0.82 1.74 0.60
N 0.77 0.09 -0.28
H 0.53 -3.18 -1.07
S 2.80 -1.29 -1.36
H 4.45 -1.41 0.32
H 1.28 0.86 -0.69
H -2.75 2.23 -0.25
C -1.38 -0.74 0.46
C 1.02 -1.09 -1.09
H 3.15 -2.57 0.67
H -2.38 3.09 1.23
H -2.45 -0.53 0.50
H 1.03 2.73 -0.04
H -1.62 -2.87 0.20
C -2.29 2.13 0.73
H -1.59 -1.95 -1.30
C -0.05 2.89 -0.05
C 3.37 -1.56 0.33
C 0.35 -2.30 -0.46
H -0.41 1.57 1.60
H 2.91 -0.83 0.99
H -2.86 1.41 1.31
H -1.02 -0.84 1.49
H -0.37 3.03 -1.08
C -1.14 -2.03 -0.31
SMILES: CS[C@H]1CCC[C@@H](C(C)C)N1

24
C7H12F3NS
C 0.82 1.32 0.57
S 0.53 -0.34 2.80
C -0.13 0.36 1.27
H -2.12 0.31 -0.60
H -1.00 0.93 1.62
F -0.54 -2.08 -2.16
C -1.18 -0.21 -0.84
C 1.98 -1.21 2.18
H 2.79 -0.52 1.94
H 0.60 0.17 -1.95
H 0.87 2.52 -1.23
F -2.31 -1.00 -2.74
H -0.80 1.12 -2.48
H -1.10 -1.36 0.85
H 1.09 2.13 1.25
C 0.17 1.87 -0.70
H 1.72 -1.80 1.31
C -0.27 0.73 -1.61
H 2.30 -1.87 2.98
H 1.73 0.78 0.31
F -2.34 -2.26 -0.99
C -1.59 -1.40 -1.69
N -0.51 -0.71 0.35
H -0.69 2.48 -0.43
SMILES: CS[C@H]1CCC[C@@H](C(F)(F)F)N1

23
C7H13NOS
H 2.50 0.61 1.19
N -0.55 0.83 -0.23
C 0.89 0.79 -0.24
C 1.44 2.00 -0.95
C -1.50 -1.35 -2.29
H 1.10 1.54 1.76
C -1.17 -0.37 0.27
H 1.11 -0.68 2.86
C 1.41 0.66 1.19
H 1.23 -1.48 1.30
H -0.92 1.15 -1.11
H 2.52 2.18 -0.79
H -2.25 -0.23 0.24
H -1.11 -1.56 2.06
O 0.78 2.72 -1.66
C 0.82 -0.61 1.81
H -1.41 -2.19 -2.98
H -0.93 -0.52 -2.70
H 1.28 -0.07 -0.81
H -1.12 0.19 2.31
H -2.55 -1.08 -2.20
C -0.70 -0.62 1.70
S -0.84 -1.90 -0.71
SMILES: CS[C@H]1CCC[C@H](C=O)N1